**Bond dissociation enthalpies (computed, gas phase, 298.15 K, ±2 kJ/mol)**

CCC1COC(CN)C1

bond	radicals formed	bond dissociation enthalpy (kJ/mol)
C-H	[CH2]CC1COC(CN)C1 + hydrogen atom ([H])	425
N-H	CCC1COC(C[NH])C1 + hydrogen atom ([H])	421
C-H	C[CH]C1COC(CN)C1 + hydrogen atom ([H])	413
C-H	CCC1[CH]C(CN)OC1 + hydrogen atom ([H])	412
C-H	CC[C]1COC(CN)C1 + hydrogen atom ([H])	405
C-H	CCC1[CH]OC(CN)C1 + hydrogen atom ([H])	393
C-H	CCC1CO[C](CN)C1 + hydrogen atom ([H])	392
C-H	CCC1COC([CH]N)C1 + hydrogen atom ([H])	386
C-C	methyl radical ([CH3]) + [CH2]C1COC(CN)C1	374
C-N	[CH2]C1CC(CC)CO1 + amino radical ([NH2])	367
C-C	ethyl radical ([CH2]C) + NCC1C[CH]CO1	364
C-C	CCC1C[CH]OC1 + [CH2]N	333

C#CC#CCC1CCC1

bond	radicals formed	bond dissociation enthalpy (kJ/mol)
C-C	[C]#C + [C]#CCC1CCC1	680
C-H	[C]#CC#CCC1CCC1 + hydrogen atom ([H])	545
C-C	[C]#CC#C + [CH2]C1CCC1	522
C-H	C#CC#CCC1[CH]CC1 + hydrogen atom ([H])	421
C-H	C#CC#CCC1C[CH]C1 + hydrogen atom ([H])	419
C-H	C#CC#CC[C]1CCC1 + hydrogen atom ([H])	416
C-H	C#CC#C[CH]C1CCC1 + hydrogen atom ([H])	359
C-C	C#CC#C[CH2] + [CH]1CCC1	324

O=C(O)CC#CCCO

bond	radicals formed	bond dissociation enthalpy (kJ/mol)
C-C	[C]#CCC(=O)O + [CH2]CO	538
C-C	[CH2]C(=O)O + [C]#CCCO	502
O-H	[O]C(=O)CC#CCCO + hydrogen atom ([H])	462
C-O	O=[C]CC#CCCO + hydroxyl radical ([OH])	460
O-H	[O]CCC#CCC(=O)O + hydrogen atom ([H])	450
C-O	[CH2]CC#CCC(=O)O + hydroxyl radical ([OH])	410
C-H	O=C(O)CC#CC[CH]O + hydrogen atom ([H])	399
C-H	O=C(O)CC#C[CH]CO + hydrogen atom ([H])	381
C-H	O=C(O)[CH]C#CCCO + hydrogen atom ([H])	354
C-C	O=[C]O + [CH2]C#CCCO	339
C-C	[CH2]C#CCC(=O)O + [CH2]O	329

C1Cc2n[nH]nc2C1

bond	radicals formed	bond dissociation enthalpy (kJ/mol)
N-H	C1CC2=N[N]N=C2C1 + hydrogen atom ([H])	440
C-H	[CH]1Cc2n[nH]nc2C1 + hydrogen atom ([H])	406
C-H	[CH]1CCc2n[nH]nc21 + hydrogen atom ([H])	374

CSCC1CC1

bond	radicals formed	bond dissociation enthalpy (kJ/mol)
C-H	CSCC1[CH]C1 + hydrogen atom ([H])	455
C-H	CSC[C]1CC1 + hydrogen atom ([H])	446
C-H	[CH2]SCC1CC1 + hydrogen atom ([H])	392
C-H	CS[CH]C1CC1 + hydrogen atom ([H])	384
C-C	[CH2]SC + [CH]1CC1	380
C-S	methyl radical ([CH3]) + [S]CC1CC1	307
C-S	C[S] + [CH2]C1CC1	294

Sc1cc(C2CC2)on1

bond	radicals formed	bond dissociation enthalpy (kJ/mol)
C-H	Sc1[c]c(C2CC2)on1 + hydrogen atom ([H])	508
C-C	Sc1c[c]on1 + [CH]1CC1	506
C-H	Sc1cc(C2[CH]C2)on1 + hydrogen atom ([H])	457
C-H	Sc1cc([C]2CC2)on1 + hydrogen atom ([H])	412
C-S	sulfanyl radical ([SH]) + [c]1cc(C2CC2)on1	380
S-H	[S]c1cc(C2CC2)on1 + hydrogen atom ([H])	348

C#CCC(C)C(F)(F)F

bond	radicals formed	bond dissociation enthalpy (kJ/mol)
C-H	[C]#CCC(C)C(F)(F)F + hydrogen atom ([H])	559
C-F	C#CCC(C)[C](F)F + fluorine atom ([F])	534
C-C	[C]#C + [CH2]C(C)C(F)(F)F	525
C-H	C#CCC([CH2])C(F)(F)F + hydrogen atom ([H])	431
C-C	C#CC[CH]C + F[C](F)F	420
C-H	C#CC[C](C)C(F)(F)F + hydrogen atom ([H])	420
C-C	C#CC[CH]C(F)(F)F + methyl radical ([CH3])	389
C-H	C#C[CH]C(C)C(F)(F)F + hydrogen atom ([H])	378
C-C	C#C[CH2] + C[CH]C(F)(F)F	331

C=C(C)C(C)F

bond	radicals formed	bond dissociation enthalpy (kJ/mol)
C-H	[CH]=C(C)C(C)F + hydrogen atom ([H])	470
C-H	[CH2]C(F)C(=C)C + hydrogen atom ([H])	431
C-F	C=C(C)[CH]C + fluorine atom ([F])	424
C-C	C=[C]C(C)F + methyl radical ([CH3])	422
C-C	C=[C]C + C[CH]F	413
C-H	[CH2]C(=C)C(C)F + hydrogen atom ([H])	371
C-H	C=C(C)[C](C)F + hydrogen atom ([H])	356
C-C	C=C(C)[CH]F + methyl radical ([CH3])	328